# Computed tautomeric equilibria (gas phase, 298.15 K, ±0.5 kcal/mol)

| tautomer A | tautomer B | ΔH (A to B) (kcal/mol) | ΔG (A to B) (kcal/mol) | B at equilibrium (%) |
| --- | --- | --- | --- | --- |
| O=[N+]([O-])c1cccc2cc[nH]c12 | O=[N+]([O-])C1C=CC=C2C=CN=C21 | 43.7 | 42.6 | <1 |
| OCc1cccc2cc(O)[nH]c12 | O=C1Cc2cccc(CO)c2N1 | -12.4 | -12.4 | >99 |
| OCc1cccc2cc(O)[nH]c12 | OCc1cccc2c1N=C(O)C2 | -1.2 | -0.8 | 80 |
| Oc1cc2cccc(-c3ccccc3)c2[nH]1 | O=C1Cc2cccc(-c3ccccc3)c2N1 | -12.9 | -12.8 | >99 |
| Oc1cc2cccc(-c3ccccc3)c2[nH]1 | OC1=Nc2c(cccc2-c2ccccc2)C1 | -0.7 | -0.3 | 61 |